## Geometry and vibrations of CC#C/C=C\N(C)Cc1ccc(C(F)(F)F)cc1, C14H14F3N (computed, gas phase, Å, at the energy minimum)

32
C14H14F3N
H -2.67 -2.93 1.11
C 1.18 0.20 -1.59
H -2.61 -1.26 -1.58
H -1.54 0.20 0.42
H -1.24 2.64 0.16
C -0.73 0.58 -0.19
C 0.49 2.44 -1.10
H 3.16 -0.32 2.42
C -1.09 -2.10 2.19
H 2.31 0.67 3.60
H 1.86 -0.49 -2.08
C -1.71 -2.44 1.03
H 0.72 -2.12 0.15
C 0.14 -0.31 -0.81
C 1.36 1.57 -1.73
F 1.41 4.38 -0.14
H -1.88 -2.74 -2.21
H 2.17 1.04 1.88
C 2.24 0.23 2.61
C 0.02 -1.81 -0.62
C 0.71 3.92 -1.19
N -1.30 -2.29 -0.27
C -0.56 1.95 -0.33
H 0.31 -2.30 -1.55
C -2.29 -2.27 -1.32
F 1.39 4.27 -2.29
H 2.17 1.95 -2.33
C 0.10 -1.35 2.35
H -3.16 -2.84 -1.00
C 1.08 -0.65 2.50
H -1.60 -2.41 3.10
F -0.45 4.60 -1.21

Harmonic vibrations (cm^-1): 8, 13, 32, 42, 55, 67, 85, 109, 138, 156, 190, 212, 239, 250, 273, 317, 355, 380, 399, 410, 416, 430, 476, 503, 549, 584, 600, 638, 646, 694, 719, 732, 763, 768, 823, 841, 858, 916, 949, 971, 993, 1005, 1037, 1052, 1056, 1080, 1091, 1131, 1150, 1166, 1173, 1203, 1205, 1209, 1225, 1255, 1318, 1339, 1346, 1359, 1387, 1415, 1422, 1449, 1457, 1473, 1487, 1488, 1489, 1492, 1535, 1559, 1630, 1668, 1677, 2286, 3004, 3029, 3036, 3074, 3104, 3106, 3117, 3129, 3166, 3173, 3190, 3191, 3208, 3210
Zero-point energy: 656 kJ/mol
Entropy at 298.15 K (vibrations below 60 cm^-1 counted as 60): 580.1 J/(mol K)
Rotational constants (GHz): 0.698, 0.236, 0.206